Enthalpies of homolysis (calculated, isolated molecules, 298.15 K, from a machine-learned potential, ±0.5 kcal/mol):

C=NC(=O)CCc1ccccc1:

| bond | radicals formed | enthalpy of homolysis (kcal/mol) |
| --- | --- | --- |
| C-C | C=N[C]=O + [CH2]Cc1ccccc1 | 71.8 |
| C-C | [CH2]C(=O)N=C + [CH2]c1ccccc1 (benzyl radical) | 73.4 |
| C-N | C=[N] + O=[C]CCc1ccccc1 | 74.5 |
| C-H | C=NC(=O)C[CH]c1ccccc1 + [H] (hydrogen atom) | 88.6 |
| C-H | C=NC(=O)[CH]Cc1ccccc1 + [H] (hydrogen atom) | 92.8 |
| C-H | [CH]=NC(=O)CCc1ccccc1 + [H] (hydrogen atom) | 98.8 |
| C-C | [CH2]CC(=O)N=C + [c]1ccccc1 (phenyl radical) | 103.4 |
| C-H | C=NC(=O)CCc1[c]cccc1 + [H] (hydrogen atom) | 112.5 |
| C-H | C=NC(=O)CCc1c[c]ccc1 + [H] (hydrogen atom) | 112.7 |
| C-H | C=NC(=O)CCc1cc[c]cc1 + [H] (hydrogen atom) | 112.9 |

CCC(Br)C(C)(C)C:

| bond | radicals formed | enthalpy of homolysis (kcal/mol) |
| --- | --- | --- |
| C-Br | CC[CH]C(C)(C)C + [Br] (bromine atom) | 71.2 |
| C-C | CCC(Br)[C](C)C + [CH3] (methyl radical) | 81.6 |
| C-C | CC[CH]Br + C[C](C)C (tert-butyl radical) | 84.9 |
| C-C | [CH3] (methyl radical) + [CH2]C(Br)C(C)(C)C | 86.7 |
| C-C | [CH2]C (ethyl radical) + CC(C)(C)[CH]Br | 87.1 |
| C-H | C[CH]C(Br)C(C)(C)C + [H] (hydrogen atom) | 94.7 |
| C-H | CC[C](Br)C(C)(C)C + [H] (hydrogen atom) | 97.2 |
| C-H | [CH2]C(C)(C)C(Br)CC + [H] (hydrogen atom) | 101.5 |
| C-H | [CH2]CC(Br)C(C)(C)C + [H] (hydrogen atom) | 101.7 |